Tautomers, computed (gas phase, 298.15 K, machine-learned potential, ±2 kJ/mol):

tautomer A: tautomer B | ΔH (A to B) (kJ/mol) | ΔG (A to B) (kJ/mol) | B at equilibrium (%)
CS(=O)(=O)C1=CNC(=Cc2ccccc2)N=C1: CS(=O)(=O)c1cnc(Cc2ccccc2)nc1 | -63 | -64 | >99
CS(=O)(=O)c1cnc(=N)[nH]c1: CS(=O)(=O)c1cnc(N)nc1 | -69 | -69 | >99
CS(=O)(=O)c1cnc(=O)[nH]c1: CS(=O)(=O)c1cnc(O)nc1 | -8 | -7 | 94